Calculated bond lengths and angles of C=C[C@H](CC#N)S/C=C\c1ccncc1 (gas phase, atoms numbered as in the SMILES, hydrogens last)

bond,length (Å)
C1=C2,1.332
C2-C3,1.496
C3-C4,1.530
C4-C5,1.464
C5#N6,1.156
C3-S7,1.830
S7-C8,1.745
C8=C9,1.344
C9-C10,1.462
C10:C11,1.398
C11:C12,1.386
C12:N13,1.337
N13:C14,1.334
C14:C15,1.390
C15:C10,1.396

angle,value (degrees)
C1-C2-C3,125.8
C2-C3-C4,115.6
C2-C3-S7,110.9
C4-C3-S7,109.8
C3-C4-C5,112.4
C4-C5-N6,179.2
C3-S7-C8,99.7
S7-C8-C9,127.2
C8-C9-C10,128.7
C9-C10-C11,118.9
C9-C10-C15,124.4
C11-C10-C15,116.7
C10-C11-C12,119.7
C11-C12-N13,123.8